Calculated proton affinities (isolated molecules, 298.15 K, from a machine-learned potential, ±0.6 kcal/mol)

CC(=O)ON1CCC(C(N)=O)CC1=O:

ion formed,atom,proton affinity (kcal/mol)
CC(=O)ON1CCC(C(N)=O)CC1=[OH+],O,220.9
CC(=O)ON1CCC(C(N)=[OH+])CC1=O,O,217.8
CC(=[OH+])ON1CCC(C(N)=O)CC1=O,O,215.6

CC(=O)ON1CCC(C2CC2)CC1=O:

ion formed,atom,proton affinity (kcal/mol)
CC(=O)ON1CCC(C2CC2)CC1=[OH+],O,218.1

CC(=O)ON1CCC(CO)CC1=O:

ion formed,atom,proton affinity (kcal/mol)
CC(=O)ON1CCC(CO)CC1=[OH+],O,219.6
CC(=O)ON1CCC(C[OH2+])CC1=O,O,207.8
CC(=O)[OH+]N1CCC(CO)CC1=O,O,189.8

CC(=O)ON1CCC(Cc2ccccc2)CC1=O:

ion formed,atom,proton affinity (kcal/mol)
CC(=O)ON1CCC(Cc2ccccc2)CC1=[OH+],O,218.6